## Enthalpies of isomers (computed, isolated molecules, 298.15 K)

### C11H12ClN (±0.01 eV)

isomer,ΔH relative to the lowest isomer listed (eV)
C=CC[N@]1C[C@H]1c1ccc(Cl)cc1,0.000
C=CC[N@]1C[C@@H]1c1ccc(Cl)cc1,0.157

### C9H11NO (±0.009 eV)

isomer,ΔH relative to the lowest isomer listed (eV)
C=CC[N@]1C[C@H]1c1ccco1,0.000
C=CC[N@]1C[C@@H]1c1ccco1,0.046

### C8H12ClNO3 (±0.02 eV)

isomer,ΔH relative to the lowest isomer listed (eV)
COC(=O)NC(=O)[C@H]1CC[C@H](Cl)C1,0.000
COCC(=O)[C@@]1(Cl)C[C@H](C(N)=O)C1,1.831
CC(=O)[C@H]1CC[C@H]([N+](=O)[O-])[C@@H](Cl)C1,3.206

### C5H5F5O2 (±0.02 eV)

isomer,ΔH relative to the lowest isomer listed (eV)
O=C(O)[C@H](CC(F)(F)F)C(F)F,0.000
O=C(O)[C@H](CC(F)F)C(F)(F)F,0.062

### C13H14N4O4 (±0.013 eV)

isomer,ΔH relative to the lowest isomer listed (eV)
CO/C=C/c1nnn([C@H](O)NC(=O)c2ccccc2)c1O,0.000
CO/C=C\c1nnn([C@H](O)NC(=O)c2ccccc2)c1O,0.063

### C5H5N3O3 (±0.009 eV)

isomer,ΔH relative to the lowest isomer listed (eV)
N#CC/C=N/C(=O)C[N+](=O)[O-],0.000
N#CC/C=N\C(=O)C[N+](=O)[O-],0.014

### C7H7NO3 (±0.02 eV)

isomer,ΔH relative to the lowest isomer listed (eV)
O=C(O)Cn1ccc(=O)cc1,0.000
C=C[C@H]1C(=O)NC(=O)[C@@H]1C=O,0.018
CC#C[C@H]1C(=O)NC(=O)[C@@H]1O,0.890
C#CC[C@H]1C(=O)NC(=O)[C@@H]1O,0.904
CC(=O)On1ccc(=O)cc1,1.751

### C7H13NO2S (±0.009 eV)

isomer,ΔH relative to the lowest isomer listed (eV)
CC(=O)N[C@H]1CC[C@H]1[S@](C)=O,0.000
CC(=O)N[C@H]1CC[C@H]1[S@@](C)=O,0.013
CC(=O)N[C@H]1CC[C@@H]1[S@@](C)=O,0.028
CC(=O)N[C@H]1CC[C@@H]1[S@](C)=O,0.030